Bond dissociation enthalpy by substituent (calculated, isolated molecules, 298.15 K, from a machine-learned potential, ±0.5 kcal/mol):

| substituent | molecule | product | bond dissociation enthalpy (kcal/mol) |
| --- | --- | --- | --- |
| formyl | CC(=O)CC(CO)CC=O | CC(=O)C[C](CO)CC=O + [H] | 94.0 |
| acetyl | CC(=O)CC(CO)CC(C)=O | CC(=O)C[C](CO)CC(C)=O + [H] | 95.1 |
| ethyl | CCCC(CO)CC(C)=O | CCC[C](CO)CC(C)=O + [H] | 96.4 |
| trifluoromethyl | CC(=O)CC(CO)CC(F)(F)F | CC(=O)C[C](CO)CC(F)(F)F + [H] | 96.5 |
| H | CC(=O)CC(C)CO | C[C](CO)CC(C)=O + [H] | 96.7 |
| aminomethyl | CC(=O)CC(CO)CCN | CC(=O)C[C](CO)CCN + [H] | 96.8 |
| hydroxy | CC(=O)CC(CO)CO | CC(=O)C[C](CO)CO + [H] | 97.2 |

| substituent | molecule | product | bond dissociation enthalpy (kcal/mol) |
| --- | --- | --- | --- |
| carboxymethyl | O=C(O)CCc1cccc(Br)c1 | O=C(O)CCc1[c]c(Br)ccc1 + [H] | 113.6 |
| methoxymethyl | COCCc1cccc(Br)c1 | COCCc1[c]c(Br)ccc1 + [H] | 113.7 |
| aminomethyl | NCCc1cccc(Br)c1 | NCCc1[c]c(Br)ccc1 + [H] | 113.8 |
| 2-hydroxyethyl | OCCCc1cccc(Br)c1 | OCCCc1[c]c(Br)ccc1 + [H] | 113.8 |
| propargyl | C#CCCc1cccc(Br)c1 | C#CCCc1[c]c(Br)ccc1 + [H] | 113.8 |
| ethyl | CCCc1cccc(Br)c1 | CCCc1[c]c(Br)ccc1 + [H] | 113.8 |
| H | Cc1cccc(Br)c1 | Cc1[c]c(Br)ccc1 + [H] | 113.9 |
| acetyl | CC(=O)Cc1cccc(Br)c1 | CC(=O)Cc1[c]c(Br)ccc1 + [H] | 113.9 |
| chloromethyl | ClCCc1cccc(Br)c1 | ClCCc1[c]c(Br)ccc1 + [H] | 114.0 |
| hydroxy | OCc1cccc(Br)c1 | OCc1[c]c(Br)ccc1 + [H] | 114.0 |
| dimethylamino | CN(C)Cc1cccc(Br)c1 | CN(C)Cc1[c]c(Br)ccc1 + [H] | 114.0 |
| 4-(trifluoromethyl)phenyl | FC(F)(F)c1ccc(Cc2cccc(Br)c2)cc1 | FC(F)(F)c1ccc(Cc2[c]c(Br)ccc2)cc1 + [H] | 114.0 |

| substituent | molecule | product | bond dissociation enthalpy (kcal/mol) |
| --- | --- | --- | --- |
| phenyl | CC(=O)CS(=O)(=O)NCc1ccccc1 | CC(=O)CS(=O)(=O)N[CH]c1ccccc1 + [H] | 84.7 |
| ethynyl | C#CCNS(=O)(=O)CC(C)=O | C#C[CH]NS(=O)(=O)CC(C)=O + [H] | 84.8 |
| acetyl | CC(=O)CNS(=O)(=O)CC(C)=O | CC(=O)[CH]NS(=O)(=O)CC(C)=O + [H] | 84.9 |
| methoxycarbonyl | COC(=O)CNS(=O)(=O)CC(C)=O | COC(=O)[CH]NS(=O)(=O)CC(C)=O + [H] | 87.5 |
| carbamoyl | CC(=O)CS(=O)(=O)NCC(N)=O | CC(=O)CS(=O)(=O)N[CH]C(N)=O + [H] | 88.9 |
| nitro | CC(=O)CS(=O)(=O)NC[N+](=O)[O-] | CC(=O)CS(=O)(=O)N[CH][N+](=O)[O-] + [H] | 92.8 |
| aminomethyl | CC(=O)CS(=O)(=O)NCCN | CC(=O)CS(=O)(=O)N[CH]CN + [H] | 93.9 |
| acetamido | CC(=O)CS(=O)(=O)NCNC(C)=O | CC(=O)CS(=O)(=O)N[CH]NC(C)=O + [H] | 94.6 |
| hydroxymethyl | CC(=O)CS(=O)(=O)NCCO | CC(=O)CS(=O)(=O)N[CH]CO + [H] | 95.4 |
| trifluoromethyl | CC(=O)CS(=O)(=O)NCC(F)(F)F | CC(=O)CS(=O)(=O)N[CH]C(F)(F)F + [H] | 96.4 |
| chloro | CC(=O)CS(=O)(=O)NCCl | CC(=O)CS(=O)(=O)N[CH]Cl + [H] | 98.8 |
| acetoxy | CC(=O)CS(=O)(=O)NCOC(C)=O | CC(=O)CS(=O)(=O)N[CH]OC(C)=O + [H] | 98.9 |